Calculated geometry and vibrations of CN(C)[C@@H]1c2cn[nH]c2CC[C@@]2(C)CC[C@H]2[C@@H]1C(N)=O, C15H24N4O (gas phase, Å, at the energy minimum)

44
CN(C)[C@@H]1c2cn[nH]c2CC[C@@]2(C)CC[C@H]2[C@@H]1C(N)=O C15H24N4O
C 2.92 1.51 1.14
N 1.84 1.02 0.30
C 2.31 -0.15 -0.43
C 0.61 0.78 1.10
C 0.61 -0.52 1.86
C 1.04 -0.63 3.20
N 1.00 -1.88 3.65
N 0.54 -2.57 2.59
C 0.29 -1.82 1.50
C -0.25 -2.46 0.26
C -1.56 -1.82 -0.24
C -1.45 -0.80 -1.36
C -0.86 -1.42 -2.62
C -2.79 -0.11 -1.69
C -2.04 1.23 -1.86
C -0.82 0.62 -1.12
C -0.69 1.13 0.32
C -0.84 2.65 0.31
N 0.18 3.31 -0.28
O -1.82 3.21 0.77
H 3.21 0.79 1.92
H 2.62 2.44 1.63
H 3.79 1.71 0.52
H 2.68 -0.94 0.24
H 3.13 0.16 -1.08
H 1.52 -0.56 -1.05
H 0.66 1.54 1.89
H 1.37 0.16 3.86
H 0.40 -3.56 2.68
H -0.43 -3.51 0.49
H 0.50 -2.45 -0.53
H -2.09 -1.39 0.61
H -2.21 -2.62 -0.62
H 0.18 -1.73 -2.49
H -0.87 -0.70 -3.44
H -1.44 -2.29 -2.92
H -3.34 -0.50 -2.54
H -3.45 -0.08 -0.82
H -1.81 1.44 -2.90
H -2.50 2.10 -1.42
H 0.12 0.79 -1.64
H -1.53 0.78 0.92
H 0.17 4.32 -0.24
H 1.04 2.81 -0.46

Frequencies (harmonic, cm-1): 58, 66, 72, 84, 116, 132, 153, 168, 192, 200, 227, 244, 253, 254, 269, 300, 303, 310, 330, 340, 370, 382, 429, 435, 445, 473, 498, 520, 547, 582, 625, 649, 671, 696, 710, 729, 738, 772, 801, 846, 881, 885, 888, 904, 911, 941, 952, 961, 974, 985, 1005, 1018, 1039, 1051, 1064, 1104, 1119, 1129, 1140, 1145, 1162, 1165, 1185, 1198, 1207, 1213, 1228, 1236, 1242, 1260, 1273, 1283, 1288, 1297, 1304, 1312, 1330, 1340, 1370, 1378, 1384, 1388, 1412, 1414, 1417, 1440, 1457, 1471, 1482, 1485, 1489, 1495, 1504, 1504, 1506, 1509, 1515, 1527, 1529, 1615, 1622, 1755, 2974, 2982, 3021, 3024, 3029, 3043, 3051, 3070, 3073, 3075, 3077, 3084, 3086, 3088, 3097, 3104, 3106, 3118, 3138, 3155, 3234, 3491, 3667, 3689
Zero-point energy: 242.7 kcal/mol
Entropy at 298.15 K (vibrations below 60 cm^-1 counted as 60): 573.6 J/(mol K)
Rotational constants (GHz): 0.436, 0.338, 0.253